**Bond dissociation enthalpies of Cc1ccc2c(Cl)nc(N(C)CCl)nc2c1, calculated (isolated molecules, 298.15 K, from a machine-learned potential, ±0.6 kcal/mol)**

bond: radicals formed; bond dissociation enthalpy (kcal/mol)
C-Cl: [CH2]N(C)c1nc(Cl)c2ccc(C)cc2n1 + [Cl]; 78.0
C-N: C[N]c1nc(Cl)c2ccc(C)cc2n1 + [CH2]Cl; 84.6
C-N: Cc1ccc2c(Cl)nc([N]CCl)nc2c1 + [CH3]; 87.0
C-H: [CH2]c1ccc2c(Cl)nc(N(C)CCl)nc2c1 + [H]; 90.1
C-Cl: Cc1ccc2[c]nc(N(C)CCl)nc2c1 + [Cl]; 91.8
C-H: [CH2]N(CCl)c1nc(Cl)c2ccc(C)cc2n1 + [H]; 94.4
C-H: Cc1ccc2c(Cl)nc(N(C)[CH]Cl)nc2c1 + [H]; 95.5
C-C: [CH3] + CN(CCl)c1nc(Cl)c2cc[c]cc2n1; 104.2
C-N: Cc1ccc2c(Cl)n[c]nc2c1 + C[N]CCl; 106.5
C-H: Cc1[c]cc2c(Cl)nc(N(C)CCl)nc2c1 + [H]; 113.4
C-H: Cc1c[c]c2c(Cl)nc(N(C)CCl)nc2c1 + [H]; 113.5
C-H: Cc1[c]c2nc(N(C)CCl)nc(Cl)c2cc1 + [H]; 115.2